A relaxed molecule, calculated positions (Å). Atoms in the order of the SMILES, hydrogens last

atom  x (Å)   y (Å)   z (Å)
C1    0.583   1.123   1.935
O2    1.654   0.689   1.122
C3    1.397   -0.558  0.525
C4    0.310   -0.522  -0.461
C5    -0.593  -0.490  -1.260
C6    -1.662  -0.441  -2.247
F7    -2.870  -0.830  -1.691
H8    0.893   2.058   2.391
H9    -0.322  1.286   1.346
H10   0.368   0.391   2.719
H11   1.154   -1.307  1.287
H12   2.321   -0.861  0.035
H13   -1.784  0.573   -2.626
H14   -1.448  -1.111  -3.077

Bonds of each atom but hydrogen, with their lengths:
C1: O2 1.413, H8 1.085, H9 1.092, H10 1.094
O2: C1 1.413, C3 1.406
C3: O2 1.406, C4 1.468, H11 1.096, H12 1.089
C4: C3 1.468, C5 1.206
C5: C4 1.206, C6 1.456
C6: C5 1.456, F7 1.386, H13 1.089, H14 1.088
F7: C6 1.386

Triple bond: C4#C5

SMILES: COCC#CCF